# Car of single atoms of Cl and Na, Na11Cl15, computed

Start (Å):
Cl -9.03 -0.01 0.00
Cl -6.35 0.01 0.02
Na -3.73 -0.14 -0.04
Na -1.07 -0.06 0.07
Cl 1.63 0.18 0.02
Cl 4.21 -0.06 -0.04
Cl 6.85 -0.11 -0.01
Cl 8.99 0.51 0.05
Na 9.09 3.27 -0.07
Cl 6.85 3.62 0.02
Cl 4.46 4.00 -0.01
Cl 3.15 6.43 -0.08
Cl 1.09 7.41 0.07
Cl -1.54 7.28 -0.00
Na -4.01 6.72 0.00
Na -5.05 4.43 0.11
Na -7.38 3.70 -0.05
Cl -9.16 2.61 -0.01
Cl -2.99 -2.81 -0.07
Cl -8.15 -2.81 -0.01
Na -6.66 -4.89 0.03
Na -4.24 -4.98 0.01
Na 8.03 -2.70 0.05
Na 2.74 -2.63 -0.01
Na 4.23 -4.85 0.01
Cl 6.70 -4.94 0.01

Relaxed: Na11Cl15
Energy released: 2715 kJ/mol, ±2%

Relaxed positions (Å):
Cl -4.26 1.38 -0.70
Cl -0.64 2.80 -0.79
Na -1.80 0.47 -0.90
Na -0.27 -2.88 -0.21
Cl -1.13 -5.43 -0.38
Cl 2.26 -3.43 -0.81
Cl 2.73 1.23 -1.42
Cl 3.02 3.50 -0.21
Na 1.17 1.75 0.85
Cl -0.25 -0.59 1.24
Cl 2.15 -0.43 2.14
Cl 0.15 2.95 3.26
Cl 0.67 4.75 2.45
Cl 1.33 7.05 1.12
Na -1.10 7.58 1.47
Na 0.38 5.21 -0.54
Na -3.12 3.71 -0.52
Cl -2.23 6.15 -0.28
Cl -2.35 -1.97 -1.61
Cl -5.81 -3.51 -0.85
Na -4.92 -1.15 -1.08
Na -3.45 -4.38 -1.08
Na 5.18 1.90 -0.40
Na 1.30 -5.76 -0.97
Na 3.67 -1.39 0.04
Cl 5.99 -0.35 0.26

Heated to 2200 K, 1.5 ps at each temperature: Na11Cl12, Cl2 (chlorine) and Cl

* * *

# Pair of linked rings of single atoms of S, S24

Start (Å):
S 4.11 -0.07 0.06
S 3.36 2.02 0.00
S 1.99 3.33 -0.06
S 0.01 3.83 0.07
S -2.15 3.60 -0.10
S -3.40 1.91 0.02
S -3.92 0.08 -0.03
S -3.32 -1.97 0.04
S -2.01 -3.59 -0.03
S 0.03 -3.96 -0.04
S 1.95 -3.22 -0.08
S 3.44 -1.97 -0.04
S 8.09 0.00 0.04
S 7.49 0.05 1.98
S 5.87 0.08 3.26
S 4.17 -0.07 3.86
S 2.09 0.04 3.57
S 0.67 -0.03 1.94
S 0.22 0.04 0.02
S 0.78 0.09 -1.89
S 1.95 0.02 -3.45
S 4.16 0.02 -3.84
S 5.94 0.10 -3.28
S 7.59 -0.02 -1.99

Relaxed: S6, S5, 2 S4, S3 and S2
Energy released: 17.0 eV, ±2%

Heated to 2200 K, 1.5 ps at each temperature: 2 S4, 2 S3 and 5 S2

* * *

# Wheel of single atoms of H and O, H14O13

Start (Å):
O (2.97, 0.03, -0.00); H (2.76, 0.92, 0.01); O (2.21, 1.79, 0.06); H (1.48, 2.59, 0.00); H (0.56, 2.84, -0.03); H (-0.61, 2.90, -0.04); O (-1.39, 2.50, -0.02); H (-2.27, 1.86, -0.09); O (-2.82, 0.97, 0.07); H (-3.09, 0.01, 0.04); O (-2.73, -1.01, 0.06); O (-2.29, -1.89, 0.04); O (-1.48, -2.64, -0.04); O (-0.42, -2.90, -0.06); O (0.45, -2.83, -0.01); H (1.42, -2.62, 0.13); O (2.20, -1.84, 0.06); H (2.81, -1.05, 0.09); O (-1.94, 0.07, 0.14); H (-1.07, -0.06, 0.05); H (-0.03, -0.02, -0.00); H (0.97, 0.03, 0.12); H (1.98, -0.01, -0.01); H (0.13, -2.02, -0.09); O (-0.05, -1.04, 0.01); H (0.17, 1.01, 0.17); O (-0.00, 1.95, 0.03)

Relaxed: H2O2, HO3, 5 H2O (water), HO and O2
Energy released: 90.2 eV, ±2%

Heated to 2200 K, 1.5 ps at each temperature: H2O2, 5 H2O, 2 HO and 2 O2 (oxygen)